## Bond dissociation enthalpies (calculated, gas phase, 298.15 K, some bonds left out, machine-learned potential, ±0.5 kcal/mol)

### Cc1ccc(-c2cccc(P(C)(C)=O)c2)cc1

bond	radicals formed	bond dissociation enthalpy (kcal/mol)
C-C	[CH3] + CP(C)(=O)c1cccc(-c2cc[c]cc2)c1	103.6
C-C	Cc1cc[c]cc1 + CP(C)(=O)c1c[c]ccc1	118.6
C-P	Cc1ccc(-c2c[c]ccc2)cc1 + C[P](C)=O	97.3
C-P	Cc1ccc(-c2cccc([P](C)=O)c2)cc1 + [CH3]	85.4
C-H	[CH2]c1ccc(-c2cccc(P(C)(C)=O)c2)cc1 + [H]	88.8
C-H	Cc1[c]cc(-c2cccc(P(C)(C)=O)c2)cc1 + [H]	112.5
C-H	Cc1c[c]c(-c2cccc(P(C)(C)=O)c2)cc1 + [H]	112.1
C-H	Cc1ccc(-c2[c]ccc(P(C)(C)=O)c2)cc1 + [H]	112.5
C-H	Cc1ccc(-c2c[c]cc(P(C)(C)=O)c2)cc1 + [H]	112.6
C-H	Cc1ccc(-c2cc[c]c(P(C)(C)=O)c2)cc1 + [H]	111.8
C-H	[CH2]P(C)(=O)c1cccc(-c2ccc(C)cc2)c1 + [H]	102.8
C-H	Cc1ccc(-c2[c]c(P(C)(C)=O)ccc2)cc1 + [H]	111.2

### CP(C)C=C(O)CC1CO1

bond	radicals formed	bond dissociation enthalpy (kcal/mol)
C-P	[CH3] + C[P]C=C(O)CC1CO1	70.3
C-P	C[P]C + [CH]=C(O)CC1CO1	90.1
C-O	CP(C)C=[C]CC1CO1 + [OH]	111.9
C-C	CP(C)C=[C]O + [CH2]C1CO1	100.6
C-C	[CH2]C(O)=CP(C)C + [CH]1CO1	84.1
C-H	[CH2]P(C)C=C(O)CC1CO1 + [H]	97.7
C-H	CP(C)[C]=C(O)CC1CO1 + [H]	104.7
O-H	CP(C)C=C([O])CC1CO1 + [H]	82.4
C-H	CP(C)C=C(O)[CH]C1CO1 + [H]	85.4
C-H	CP(C)C=C(O)C[C]1CO1 + [H]	103.2
C-H	CP(C)C=C(O)CC1[CH]O1 + [H]	103.5

### CC(=O)NCC(N)Cc1ccccc1

bond	radicals formed	bond dissociation enthalpy (kcal/mol)
C-C	[CH3] + NC(CN[C]=O)Cc1ccccc1	88.2
C-N	C[C]=O + [NH]CC(N)Cc1ccccc1	97.3
C-N	CC([NH])=O + [CH2]C(N)Cc1ccccc1	98.2
C-C	[CH2]NC(C)=O + N[CH]Cc1ccccc1	78.8
C-N	CC(=O)NC[CH]Cc1ccccc1 + [NH2]	88.1
C-C	CC(=O)NC[CH]N + [CH2]c1ccccc1	71.2
C-C	[CH2]C(N)CNC(C)=O + [c]1ccccc1	104.1
C-H	[CH2]C(=O)NCC(N)Cc1ccccc1 + [H]	98.4
N-H	CC(=O)[N]CC(N)Cc1ccccc1 + [H]	107.9
C-H	CC(=O)N[CH]C(N)Cc1ccccc1 + [H]	92.4
C-H	CC(=O)NC[C](N)Cc1ccccc1 + [H]	89.7
N-H	CC(=O)NCC([NH])Cc1ccccc1 + [H]	100.6
C-H	CC(=O)NCC(N)[CH]c1ccccc1 + [H]	91.0
C-H	CC(=O)NCC(N)Cc1[c]cccc1 + [H]	112.2
C-H	CC(=O)NCC(N)Cc1c[c]ccc1 + [H]	112.4
C-H	CC(=O)NCC(N)Cc1cc[c]cc1 + [H]	112.8

### Cc1ccc(CCF)cc1

bond	radicals formed	bond dissociation enthalpy (kcal/mol)
C-C	[CH3] + FCCc1cc[c]cc1	103.5
C-C	Cc1cc[c]cc1 + [CH2]CF	103.9
C-C	[CH2]c1ccc(C)cc1 + [CH2]F	79.8
C-F	[CH2]Cc1ccc(C)cc1 + [F]	113.6
C-H	[CH2]c1ccc(CCF)cc1 + [H]	89.5
C-H	Cc1[c]cc(CCF)cc1 + [H]	112.5
C-H	Cc1c[c]c(CCF)cc1 + [H]	112.5
C-H	Cc1ccc([CH]CF)cc1 + [H]	89.5
C-H	Cc1ccc(C[CH]F)cc1 + [H]	99.9

### CC(=O)Cc1ccc(Cl)cc1

bond	radicals formed	bond dissociation enthalpy (kcal/mol)
C-C	[CH3] + O=[C]Cc1ccc(Cl)cc1	85.0
C-C	C[C]=O + [CH2]c1ccc(Cl)cc1	70.7
C-C	[CH2]C(C)=O + Clc1cc[c]cc1	97.4
C-Cl	CC(=O)Cc1cc[c]cc1 + [Cl]	97.0
C-H	[CH2]C(=O)Cc1ccc(Cl)cc1 + [H]	96.4
C-H	CC(=O)[CH]c1ccc(Cl)cc1 + [H]	83.4
C-H	CC(=O)Cc1[c]cc(Cl)cc1 + [H]	112.8
C-H	CC(=O)Cc1c[c]c(Cl)cc1 + [H]	114.4

### C=CC(C=O)OC=Cc1ccc([N+](=O)[O-])cc1

bond	radicals formed	bond dissociation enthalpy (kcal/mol)
C-C	[CH]=C + O=C[CH]OC=Cc1ccc([N+](=O)[O-])cc1	86.5
C-C	C=C[CH]OC=Cc1ccc([N+](=O)[O-])cc1 + [CH]=O	63.5
C-O	C=C[CH]C=O + [O]C=Cc1ccc([N+](=O)[O-])cc1	36.7
C-O	C=CC([O])C=O + [CH]=Cc1ccc([N+](=O)[O-])cc1	100.0
C-C	[CH]=COC(C=C)C=O + O=[N+]([O-])c1cc[c]cc1	117.5
C-H	[CH]=CC(C=O)OC=Cc1ccc([N+](=O)[O-])cc1 + [H]	112.3
C-H	C=[C]C(C=O)OC=Cc1ccc([N+](=O)[O-])cc1 + [H]	109.9
C-H	C=C[C](C=O)OC=Cc1ccc([N+](=O)[O-])cc1 + [H]	76.8
C-H	C=CC([C]=O)OC=Cc1ccc([N+](=O)[O-])cc1 + [H]	89.6
C-H	C=CC(C=O)O[C]=Cc1ccc([N+](=O)[O-])cc1 + [H]	109.2
C-H	C=CC(C=O)OC=[C]c1ccc([N+](=O)[O-])cc1 + [H]	103.7
C-H	C=CC(C=O)OC=Cc1[c]cc([N+](=O)[O-])cc1 + [H]	111.8
C-H	C=CC(C=O)OC=Cc1c[c]c([N+](=O)[O-])cc1 + [H]	115.1

### Cc1cc2cccc(Br)c2[nH]1

bond	radicals formed	bond dissociation enthalpy (kcal/mol)
C-C	[CH3] + Brc1cccc2c[c][nH]c12	111.9
C-Br	Cc1cc2ccc[c]c2[nH]1 + [Br]	84.6
C-H	[CH2]c1cc2cccc(Br)c2[nH]1 + [H]	87.3
C-H	Cc1[c]c2cccc(Br)c2[nH]1 + [H]	119.9
C-H	Cc1cc2[c]ccc(Br)c2[nH]1 + [H]	113.5
C-H	Cc1cc2c[c]cc(Br)c2[nH]1 + [H]	113.1
C-H	Cc1cc2cc[c]c(Br)c2[nH]1 + [H]	114.3

### O=C(CCCc1ccccc1)OO

bond	radicals formed	bond dissociation enthalpy (kcal/mol)
C-C	[CH2]C(=O)OO + [CH2]Cc1ccccc1	87.8
C-C	[CH2]CC(=O)OO + [CH2]c1ccccc1	78.9
C-C	[CH2]CCC(=O)OO + [c]1ccccc1	104.1
C-O	O=[C]CCCc1ccccc1 + [O]O	83.1
O-O	[O]C(=O)CCCc1ccccc1 + [OH]	46.1
C-H	O=C([CH]CCc1ccccc1)OO + [H]	94.7
C-H	O=C(C[CH]Cc1ccccc1)OO + [H]	99.9
C-H	O=C(CC[CH]c1ccccc1)OO + [H]	89.0
C-H	O=C(CCCc1[c]cccc1)OO + [H]	112.4
C-H	O=C(CCCc1c[c]ccc1)OO + [H]	112.6
C-H	O=C(CCCc1cc[c]cc1)OO + [H]	113.0
O-H	[O]OC(=O)CCCc1ccccc1 + [H]	97.3